**Bond dissociation enthalpy by substituent (computed, gas phase, 298.15 K, from a machine-learned potential, ±2 kJ/mol)**

substituent: molecule | product | bond dissociation enthalpy (kJ/mol)
- 4-aminophenyl: CCNC(=O)Nc1ccc(N)cc1 | CC[N]C(=O)Nc1ccc(N)cc1 + [H] | 417
- isopropyl: CCNC(=O)NC(C)C | CC[N]C(=O)NC(C)C + [H] | 423
- ethyl: CCNC(=O)NCC | CC[N]C(=O)NCC + [H] | 423
- allyl: C=CCNC(=O)NCC | C=CCNC(=O)[N]CC + [H] | 424
- 2-hydroxyethyl: CCNC(=O)NCCO | CC[N]C(=O)NCCO + [H] | 425
- carboxymethyl: CCNC(=O)NCC(=O)O | CC[N]C(=O)NCC(=O)O + [H] | 428
- methoxymethyl: CCNC(=O)NCOC | CC[N]C(=O)NCOC + [H] | 433
- oxiranyl: CCNC(=O)NC1CO1 | CC[N]C(=O)NC1CO1 + [H] | 433
- cyclopropyl: CCNC(=O)NC1CC1 | CC[N]C(=O)NC1CC1 + [H] | 433
- fluoromethyl: CCNC(=O)NCF | CC[N]C(=O)NCF + [H] | 434
- carboxy: CCNC(=O)NC(=O)O | CC[N]C(=O)NC(=O)O + [H] | 450
- formyl: CCNC(=O)NC=O | CC[N]C(=O)NC=O + [H] | 454

- H: COCOCc1ccccc1 | COCO[CH]c1ccccc1 + [H] | 351
- dimethylamino: CN(C)COCOCc1ccccc1 | CN(C)COCO[CH]c1ccccc1 + [H] | 353
- formyl: O=CCOCOCc1ccccc1 | O=CCOCO[CH]c1ccccc1 + [H] | 353
- 4-pyridyl: c1ccc(COCOCc2ccncc2)cc1 | [CH](OCOCc1ccncc1)c1ccccc1 + [H] | 353
- allyl: C=CCCOCOCc1ccccc1 | C=CCCOCO[CH]c1ccccc1 + [H] | 353
- 4-aminophenyl: Nc1ccc(COCOCc2ccccc2)cc1 | Nc1ccc(COCO[CH]c2ccccc2)cc1 + [H] | 356
- cyclobutyl: c1ccc(COCOCC2CCC2)cc1 | [CH](OCOCC1CCC1)c1ccccc1 + [H] | 357
- acetyl: CC(=O)COCOCc1ccccc1 | CC(=O)COCO[CH]c1ccccc1 + [H] | 361

- methylsulfonyl: CC(=O)OCC(=O)CS(C)(=O)=O | CC(=O)O[CH]C(=O)CS(C)(=O)=O + [H] | 373
- 2-hydroxyethyl: CC(=O)OCC(=O)CCCO | CC(=O)O[CH]C(=O)CCCO + [H] | 373
- nitro: CC(=O)OCC(=O)C[N+](=O)[O-] | CC(=O)O[CH]C(=O)C[N+](=O)[O-] + [H] | 374
- hydroxy: CC(=O)OCC(=O)CO | CC(=O)O[CH]C(=O)CO + [H] | 377
- methoxy: COCC(=O)COC(C)=O | COCC(=O)[CH]OC(C)=O + [H] | 378
- ethynyl: C#CCC(=O)COC(C)=O | C#CCC(=O)[CH]OC(C)=O + [H] | 378
- isopropyl: CC(=O)OCC(=O)CC(C)C | CC(=O)O[CH]C(=O)CC(C)C + [H] | 380
- cyclopropyl: CC(=O)OCC(=O)CC1CC1 | CC(=O)O[CH]C(=O)CC1CC1 + [H] | 381
- dimethylamino: CC(=O)OCC(=O)CN(C)C | CC(=O)O[CH]C(=O)CN(C)C + [H] | 381
- chloro: CC(=O)OCC(=O)CCl | CC(=O)O[CH]C(=O)CCl + [H] | 381
- acetoxy: CC(=O)OCC(=O)COC(C)=O | CC(=O)O[CH]C(=O)COC(C)=O + [H] | 382
- methylsulfonyloxy: CC(=O)OCC(=O)COS(C)(=O)=O | CC(=O)O[CH]C(=O)COS(C)(=O)=O + [H] | 384